Computed enthalpies of isomers (gas phase, 298.15 K)

C15H28S (±3 kJ/mol)

isomer	ΔH relative to the lowest isomer listed (kJ/mol)
CC(C)[C@@H]1C[C@@H]2CCCCCC[C@@H]2CCS1	0.0
CC(C)(C)[C@@]12CCCCCC[C@H]1CCCS2	17.1

C6H10O4S (±0.9 kJ/mol)

isomer	ΔH relative to the lowest isomer listed (kJ/mol)
CC(=O)CO/C=C/S(C)(=O)=O	0.0
CC(=O)CO/C=C\S(C)(=O)=O	13.3

C10H8N2O3 (±1 kJ/mol)

isomer	ΔH relative to the lowest isomer listed (kJ/mol)
N#Cc1ccc(/C=N/OC(=O)CO)cc1	0.0
N#Cc1ccc(/C=N\OC(=O)CO)cc1	9.5

C11H11NOS2 (±3 kJ/mol)

isomer	ΔH relative to the lowest isomer listed (kJ/mol)
CC(=O)CSSCc1ccc(C#N)cc1	0.0
O=CN(Cc1cccs1)Cc1cccs1	30.4
COc1sccc1Sc1ccc(C)nc1	91.9

C9H16OS (±0.9 kJ/mol)

isomer	ΔH relative to the lowest isomer listed (kJ/mol)
C1CC[C@@H]2CSCOC[C@H]2C1	0.0
C1CC[C@H]2COCSC[C@H]2C1	6.4

C8H14ClNO (±2 kJ/mol)

isomer	ΔH relative to the lowest isomer listed (kJ/mol)
CC(C)N1CC[C@@H](Cl)CC1=O	0.0
CC(C)(C)[C@@H]1C(=O)N[C@H]1CCl	49.6
CC(C)[C@@H]1CCN(Cl)C(=O)C1	112.8

C8H8O2 (±0.8 kJ/mol)

isomer	ΔH relative to the lowest isomer listed (kJ/mol)
C#C[C@@H]1C[C@@H](C=C)OC1=O	0.0
C#C[C@@H]1C[C@H](C=C)OC1=O	0.7

C16H16N6O (±1.4 kJ/mol)

isomer	ΔH relative to the lowest isomer listed (kJ/mol)
C[C@@H](c1nccnn1)c1ncccc1Cn1cccc1/C=N/O	0.0
C[C@@H](c1nccnn1)c1ncccc1Cn1cccc1/C=N\O	5.1